**Reaction thermochemistry, calculated (gas phase, 298.15 K, ±0.6 kcal/mol)**

reaction	heat of reaction (kcal/mol)	ΔG (kcal/mol)
COCC(=O)CBr + CN = CN=C(CBr)COC + O	-2.2	-1.2
CCCCC(F)(F)F + C = CC + CCCC(F)(F)F	2.7	2.0
C=CCCOC(=O)OC + ClCl = C=CCCOC(=O)OCCl + Cl	-28.3	-27.5
CC(=O)C1C=C(C#N)C1 + ClCl = CC(=O)C1C=C(C#N)C1Cl + Cl	-28.1	-27.6
OB(O)C1C=C1S + [H][H] = OB(O)C1CC1S	-53.1	-43.0
O=C1CC1S + CO = COC1(O)CC1S	-22.1	-8.8
COCC(=O)CN(C)C + CO = COCC(O)(CN(C)C)OC	-13.1	0.2
NCCCS + ClCl = NCCC(S)Cl + Cl	-29.1	-28.7
CC(=O)OCOC(C)=S + C = CC + CC(=S)OCOC=O	10.6	10.3
CC(=C=O)S(C)=O + ClCl = CS(=O)C(=C=O)CCl + Cl	-27.2	-26.4
NCC#Cc1nnsn1 + [H][H] = NCC=Cc1nnsn1	-45.6	-36.0